Geometry and vibrations, calculated (isolated molecules, Å, at the energy minimum)

**Cc1ccc(C/C(S)=N/O)cc1, C9H11NOS**

Frequencies (harmonic, cm-1): 9, 24, 29, 60, 138, 235, 259, 277, 287, 327, 342, 373, 379, 413, 476, 507, 564, 628, 648, 662, 728, 763, 828, 851, 854, 896, 927, 961, 986, 1000, 1016, 1042, 1065, 1130, 1157, 1203, 1226, 1234, 1244, 1309, 1334, 1357, 1390, 1418, 1445, 1475, 1496, 1503, 1555, 1625, 1663, 1668, 2720, 3039, 3052, 3105, 3106, 3127, 3167, 3167, 3182, 3185, 3844
Zero-point energy: 477 kJ/mol
Entropy at 298.15 K (vibrations below 60 cm^-1 counted as 60): 464.1 J/(mol K)
Rotational constants (GHz): 1.833, 0.399, 0.380

23
C9H11NOS
H -4.8767 1.5244 0.7531
C 2.9092 -2.4670 0.6852
H 2.4873 -3.4152 0.3504
C -0.0499 -0.1006 0.9662
S -2.4835 0.4617 -2.0288
H 3.1149 -2.5573 1.7509
H -3.7964 0.3044 -1.8323
H 3.8547 -2.3208 0.1670
H 0.6661 -1.7942 2.0601
C 0.1580 0.7676 -0.1064
N -3.0810 1.7211 0.3075
H -0.8381 2.5814 0.4816
C 1.2719 0.5728 -0.9138
C -2.2137 1.4138 -0.5825
H -0.9164 0.0376 1.6007
C 0.8402 -1.1327 1.2210
C -0.8089 1.8974 -0.3662
O -4.3537 1.2032 0.0152
C 1.9623 -1.3327 0.4129
H 3.0290 -0.5975 -1.2925
C 2.1642 -0.4650 -0.6554
H 1.4478 1.2367 -1.7507
H -0.4874 2.4609 -1.2433

**Cc1ccc(C/C(S)=N\O)cc1, C9H11NOS**

Frequencies (harmonic, cm-1): 14, 22, 44, 70, 146, 208, 259, 272, 278, 334, 346, 376, 399, 414, 444, 477, 498, 610, 651, 713, 764, 769, 834, 854, 857, 886, 920, 963, 975, 989, 1012, 1042, 1065, 1118, 1136, 1204, 1225, 1235, 1244, 1320, 1333, 1352, 1383, 1417, 1446, 1485, 1496, 1502, 1555, 1624, 1664, 1673, 2707, 3039, 3063, 3105, 3127, 3128, 3167, 3171, 3184, 3192, 3845
Zero-point energy: 476 kJ/mol
Entropy at 298.15 K (vibrations below 60 cm^-1 counted as 60): 464.4 J/(mol K)
Rotational constants (GHz): 1.492, 0.459, 0.390

23
C9H11NOS
H 2.2901 0.0913 -2.2394
O -2.3011 -0.8248 2.7092
H 0.4826 -2.5461 1.1677
C -1.5717 -2.0511 1.0038
H 1.5396 -1.7670 -0.8096
H -0.0246 2.8206 0.0953
C 1.6144 0.2888 -1.4171
C -0.1510 -1.6729 1.3256
H 2.5361 2.4839 -2.5949
H -3.1631 -0.6912 3.1093
C 0.3277 -0.5337 0.4575
H 0.8506 2.9373 -2.8217
H -0.1040 -1.4004 2.3774
C 0.3174 1.8142 -0.1101
S -1.7751 -3.0934 -0.3963
N -2.6224 -1.6793 1.6291
C -0.1085 0.7695 0.6985
C 1.1830 1.5913 -1.1825
H 1.7722 3.6352 -1.4967
C 1.1915 -0.7618 -0.6085
H -3.1124 -3.0925 -0.3477
H -0.7841 0.9581 1.5224
C 1.6128 2.7241 -2.0714

**Cc1ccc(C/C=N/O)cc1, C9H11NO**

Frequencies (harmonic, cm-1): 26, 33, 53, 108, 178, 244, 292, 325, 342, 376, 397, 414, 479, 534, 594, 652, 725, 756, 827, 844, 855, 883, 960, 962, 987, 993, 1014, 1042, 1065, 1103, 1130, 1203, 1220, 1226, 1244, 1279, 1312, 1333, 1356, 1418, 1437, 1446, 1479, 1496, 1503, 1555, 1625, 1666, 1703, 3039, 3048, 3099, 3105, 3122, 3128, 3166, 3167, 3182, 3184, 3846
Zero-point energy: 477 kJ/mol
Entropy at 298.15 K (vibrations below 60 cm^-1 counted as 60): 433.7 J/(mol K)
Rotational constants (GHz): 3.005, 0.489, 0.444

22
C9H11NO
H -0.3240 0.5073 2.4865
C 3.7056 -0.2555 0.2586
N -3.4633 -0.1687 -1.3387
H -2.3807 0.8112 1.4072
C -2.0454 0.7131 0.3733
O -4.0703 -1.3459 -1.8067
H 4.1776 0.0014 1.2048
C -2.7916 -0.4018 -0.2830
H 2.1056 0.1125 2.4346
H -2.2905 1.6393 -0.1467
H -0.4381 0.3757 -1.7836
C 1.4881 0.0991 -0.8837
H -2.7382 -1.4085 0.1259
C 0.1186 0.3188 -0.8567
C 0.1791 0.3909 1.5349
H -4.5410 -1.0401 -2.5847
C -0.5547 0.4697 0.3568
C 2.2283 0.0163 0.2979
H 4.1889 0.3178 -0.5312
C 1.5537 0.1683 1.5051
H 1.9930 -0.0096 -1.8352
H 3.8993 -1.3111 0.0645

**N#C/C(CCC(=O)O)=N/O, C5H6N2O3**

Frequencies (harmonic, cm-1): 27, 50, 77, 157, 198, 223, 240, 325, 403, 490, 495, 511, 544, 557, 599, 638, 664, 756, 821, 942, 983, 1022, 1084, 1170, 1201, 1264, 1277, 1327, 1367, 1412, 1440, 1466, 1470, 1666, 1817, 2282, 3061, 3070, 3110, 3121, 3773, 3830
Zero-point energy: 305 kJ/mol
Entropy at 298.15 K (vibrations below 60 cm^-1 counted as 60): 416.3 J/(mol K)
Rotational constants (GHz): 2.137, 0.908, 0.758

16
C5H6N2O3
N 0.6025 -1.7867 -2.1399
H 1.5220 0.4062 1.2295
N 0.3286 -2.1815 1.1991
H 0.5507 2.2336 -0.0729
C -1.0306 1.1509 -0.9555
O -1.9184 0.4642 -0.5223
O 0.2986 -1.7215 2.5055
C 0.4459 -1.2004 0.3806
C 0.3655 1.2096 -0.3972
O -1.1814 1.9742 -2.0066
C 0.5186 -1.5808 -1.0038
H 1.0643 1.0119 -1.2104
H -0.2021 0.4347 1.5330
H -2.0910 1.8675 -2.3119
C 0.5470 0.2496 0.7652
H 0.1797 -2.5317 3.0077